# Isomers, computed (isolated molecules, 298.15 K)

## C12H22N2 (±0.2 kcal/mol)

{"isomer": "C1CC[C@@H]2NC[C@H]3CCC[C@@H]3[C@@H]2NC1", "relative_enthalpy_kcal_per_mol": 0.0}
{"isomer": "C1CC[C@@H]2NC[C@@H]3CCC[C@@H]3[C@@H]2NC1", "relative_enthalpy_kcal_per_mol": 3.2}
{"isomer": "C1CC[C@@H]2NC[C@@H]3CCC[C@H]3[C@@H]2NC1", "relative_enthalpy_kcal_per_mol": 3.9}
{"isomer": "C1CC[C@@H]2NC[C@@H]3CCC[C@H]3[C@H]2NC1", "relative_enthalpy_kcal_per_mol": 7.0}

## C11H12O2 (±0.2 kcal/mol)

{"isomer": "OCc1cccc(/C=C/[C@@H]2CO2)c1", "relative_enthalpy_kcal_per_mol": 0.0}
{"isomer": "OCc1cccc(/C=C\\[C@@H]2CO2)c1", "relative_enthalpy_kcal_per_mol": 1.7}

## C4H7NO2S (±0.4 kcal/mol)

{"isomer": "NC(=O)CCC(=O)S", "relative_enthalpy_kcal_per_mol": 0.0}
{"isomer": "COC(=S)CC(N)=O", "relative_enthalpy_kcal_per_mol": 16.0}
{"isomer": "O=CCC(=O)NCS", "relative_enthalpy_kcal_per_mol": 16.6}

## C5H7F3O (±0.19 kcal/mol)

{"isomer": "FCCO/C=C/C(F)F", "relative_enthalpy_kcal_per_mol": 0.0}
{"isomer": "FCCO/C=C\\C(F)F", "relative_enthalpy_kcal_per_mol": 0.8}

## C12H22O2 (±0.2 kcal/mol)

{"isomer": "CC(=O)O[C@H]1CC[C@H](C(C)(C)C)CC1", "relative_enthalpy_kcal_per_mol": 0.0}
{"isomer": "CC(=O)O[C@H]1CC[C@@H](C(C)(C)C)CC1", "relative_enthalpy_kcal_per_mol": 0.3}

## C12H19N (±0.2 kcal/mol)

{"isomer": "C=C[C@@H](C#CC)N/C=C/C(C)(C)C", "relative_enthalpy_kcal_per_mol": 0.0}
{"isomer": "C=C[C@@H](C#CC)N/C=C\\C(C)(C)C", "relative_enthalpy_kcal_per_mol": 1.7}

## C9H19NSi (±0.2 kcal/mol)

{"isomer": "C=C[C@@H](N/C=C\\C)[Si](C)(C)C", "relative_enthalpy_kcal_per_mol": 0.0}
{"isomer": "C=C[C@@H](N/C=C/C)[Si](C)(C)C", "relative_enthalpy_kcal_per_mol": 0.6}

## C8H9F4N3O2 (±0.7 kcal/mol)

{"isomer": "Cc1nc(OC(F)(F)F)nc(COCF)c1N", "relative_enthalpy_kcal_per_mol": 0.0}
{"isomer": "N[C@@H]1CO[C@](F)(Cc2conc2C(F)(F)F)N1", "relative_enthalpy_kcal_per_mol": 33.1}